**Computed deprotonation enthalpies of CC(C)c1ccc2cc(CN)oc2c1 (gas phase, 298.15 K, from a machine-learned potential, ±2 kJ/mol)**

| ion formed | atom | deprotonation enthalpy (kJ/mol) |
| --- | --- | --- |
| CC(C)c1ccc2cc(C[NH-])oc2c1 | N | 1620.9 |